## Computed conformers (isolated molecules, atoms numbered as in the SMILES, hydrogens last, from a machine-learned potential, ±0.1 kcal/mol)

### O=S(=O)(NC1CC1)c1ncc2scnc2n1

conformer: shape, relative energy (kcal/mol)
1: O1-S2-N4-C5 -175°; S2-N4-C5-C6 -143°; O1-S2-C8-N9 -86°, 0.00
2: O1-S2-N4-C5 -174°; S2-N4-C5-C6 -144°; O1-S2-C8-N9 78°, 0.95
3: O1-S2-N4-C5 -39°; S2-N4-C5-C6 -158°; O1-S2-C8-N9 -38°, 1.63
4: O1-S2-N4-C5 -177°; S2-N4-C5-C6 -154°; O1-S2-C8-N9 -65°, 2.37

### O=S(=O)(NC1CC1)c1nn[nH]n1

1: O1-S2-N4-C5 174°; S2-N4-C5-C6 74°; O1-S2-C8-N9 -86°, 0.00
2: O1-S2-N4-C5 -176°; S2-N4-C5-C6 -142°; O1-S2-C8-N9 -88°, 1.29
3: O1-S2-N4-C5 43°; S2-N4-C5-C6 155°; O1-S2-C8-N9 -160°, 1.40
4: O1-S2-N4-C5 -159°; S2-N4-C5-C6 -151°; O1-S2-C8-N9 -84°, 1.58

19
O=S(=O)(NC1CC1)c1nn[nH]n1 conformer 1, 0.00 kcal/mol
O 2.4804 -1.3441 -0.5916
S 1.3586 -0.8583 0.1334
O 1.3073 -0.8639 1.5504
N 1.0680 0.6373 -0.4126
C -0.0964 1.3646 0.0231
C -0.0822 1.9243 1.4108
C 0.0826 2.8402 0.2344
C -0.0448 -1.7910 -0.4165
N -0.7773 -1.4460 -1.4996
N -1.6880 -2.3771 -1.6253
N -1.4658 -3.2228 -0.6375
N -0.4579 -2.9115 0.1555
H 1.2885 0.7116 -1.3966
H -1.0389 1.0237 -0.3848
H 0.7887 1.7055 2.0064
H -1.0201 1.9346 1.9429
H -0.7393 3.4805 -0.0439
H 1.0690 3.2357 0.0501
H -2.0324 -4.0434 -0.4984

19
O=S(=O)(NC1CC1)c1nn[nH]n1 conformer 2, 1.29 kcal/mol
O -0.7666 2.1476 1.7774
S 0.0766 1.2436 1.0763
O 1.4684 1.4609 0.9211
N -0.5971 1.0218 -0.3786
C -0.0471 0.0854 -1.3224
C -0.0699 0.5056 -2.7642
C 1.2262 0.4653 -2.0109
C -0.0880 -0.3272 1.8815
N 0.6671 -0.7211 2.9314
N 0.2096 -1.8956 3.2744
N -0.7772 -2.1575 2.4370
N -1.0111 -1.2150 1.5411
H -1.6051 1.0717 -0.3309
H -0.2160 -0.9599 -1.0990
H -0.2685 -0.2589 -3.4984
H -0.4900 1.4770 -2.9731
H 1.9216 -0.3303 -2.2252
H 1.6678 1.4025 -1.7151
H -1.3009 -3.0159 2.4774

19
O=S(=O)(NC1CC1)c1nn[nH]n1 conformer 3, 1.40 kcal/mol
O 1.0092 -1.1776 -2.0722
S -0.3042 -0.9495 -1.5880
O -1.4713 -1.3873 -2.2686
N -0.3930 -1.5222 -0.0830
C 0.6835 -1.2949 0.8466
C 0.3550 -1.3057 2.3019
C 0.7768 -0.0192 1.6401
C -0.4662 0.8067 -1.4180
N -1.4023 1.3798 -0.6269
N -1.2556 2.6696 -0.7768
N -0.2628 2.8147 -1.6355
N 0.2753 1.6893 -2.0682
H -1.3343 -1.5494 0.2799
H 1.6036 -1.7595 0.5300
H 1.0420 -1.8039 2.9668
H -0.6869 -1.3979 2.5721
H 0.0069 0.7204 1.4829
H 1.7627 0.3661 1.8479
H 0.0615 3.7207 -1.9309

19
O=S(=O)(NC1CC1)c1nn[nH]n1 conformer 4, 1.58 kcal/mol
O 0.8599 1.8878 2.1337
S 0.0397 0.9062 1.5106
O -1.1610 0.4277 2.0994
N -0.2332 1.4096 0.0090
C -1.3402 0.9262 -0.7638
C -1.1600 0.9046 -2.2500
C -1.1846 -0.3844 -1.4797
C 1.0535 -0.5258 1.2721
N 1.8920 -0.7093 0.2270
N 2.4936 -1.8488 0.4503
N 2.0072 -2.2886 1.5962
N 1.1016 -1.5107 2.1566
H 0.1718 2.3089 -0.1942
H -2.3183 1.1698 -0.3754
H -2.0164 1.1630 -2.8519
H -0.2053 1.2309 -2.6329
H -2.0594 -1.0106 -1.5520
H -0.2430 -0.8964 -1.3595
H 2.3019 -3.1602 2.0044